Conformers, computed (gas phase, atoms numbered as in the SMILES, hydrogens last, ±0.1 kcal/mol):

**C=C(C)/C=C\c1cccc(C(C)=O)c1**

conformer	shape	relative energy (kcal/mol)
1	C1-C2-C4-C5 -49°; C4-C5-C6-C7 143°; C9-C10-C11-C12 178°	0.00
2	C1-C2-C4-C5 -179°; C4-C5-C6-C7 -100°; C9-C10-C11-C12 179°	0.09
3	C1-C2-C4-C5 178°; C4-C5-C6-C7 -88°; C9-C10-C11-C12 0°	0.25
4	C1-C2-C4-C5 -47°; C4-C5-C6-C7 -41°; C9-C10-C11-C12 1°	0.36
5	C1-C2-C4-C5 -51°; C4-C5-C6-C7 142°; C9-C10-C11-C12 -2°	0.36

**C=C(C)/C=C/c1cccc(C(F)F)c1**

conformer	shape	relative energy (kcal/mol)
1	C1-C2-C4-C5 -179°; C4-C5-C6-C7 -171°; C9-C10-C11-F12 38°	0.00
2	C1-C2-C4-C5 -180°; C4-C5-C6-C7 -1°; C9-C10-C11-F12 -147°	0.04
3	C1-C2-C4-C5 179°; C4-C5-C6-C7 -7°; C9-C10-C11-F12 -157°	0.05
4	C1-C2-C4-C5 -35°; C4-C5-C6-C7 166°; C9-C10-C11-F12 -156°	3.08
5	C1-C2-C4-C5 -35°; C4-C5-C6-C7 -16°; C9-C10-C11-F12 -153°	3.19

**C=C(C)/C=C\c1cccc(CCO)c1**

conformer	shape	relative energy (kcal/mol)
1	C1-C2-C4-C5 170°; C4-C5-C6-C7 126°; C9-C10-C11-C12 93°; C10-C11-C12-O13 -62°; C11-C12-O13-H29 60°	0.00
2	C1-C2-C4-C5 171°; C4-C5-C6-C7 125°; C9-C10-C11-C12 82°; C10-C11-C12-O13 62°; C11-C12-O13-H29 -59°	0.08
3	C1-C2-C4-C5 177°; C4-C5-C6-C7 -88°; C9-C10-C11-C12 95°; C10-C11-C12-O13 -62°; C11-C12-O13-H29 57°	0.10
4	C1-C2-C4-C5 -48°; C4-C5-C6-C7 139°; C9-C10-C11-C12 -102°; C10-C11-C12-O13 62°; C11-C12-O13-H29 -57°	0.20
5	C1-C2-C4-C5 -49°; C4-C5-C6-C7 143°; C9-C10-C11-C12 82°; C10-C11-C12-O13 63°; C11-C12-O13-H29 -58°	0.43

**C=C(C)/C=C/c1cccc(OC)c1**

conformer	shape	relative energy (kcal/mol)
1	C1-C2-C4-C5 -180°; C4-C5-C6-C7 -178°; C9-C10-O11-C12 -180°	0.00
2	C1-C2-C4-C5 179°; C4-C5-C6-C7 -4°; C9-C10-O11-C12 1°	0.17
3	C1-C2-C4-C5 179°; C4-C5-C6-C7 174°; C9-C10-O11-C12 0°	0.26
4	C1-C2-C4-C5 -179°; C4-C5-C6-C7 5°; C9-C10-O11-C12 180°	0.32

**C=C(C)/C=C\c1cccc(OC)c1**

conformer	shape	relative energy (kcal/mol)
1	C1-C2-C4-C5 177°; C4-C5-C6-C7 107°; C9-C10-O11-C12 179°	0.00
2	C1-C2-C4-C5 178°; C4-C5-C6-C7 -79°; C9-C10-O11-C12 -180°	0.03
3	C1-C2-C4-C5 179°; C4-C5-C6-C7 -89°; C9-C10-O11-C12 0°	0.15
4	C1-C2-C4-C5 47°; C4-C5-C6-C7 -146°; C9-C10-O11-C12 179°	0.22
5	C1-C2-C4-C5 -46°; C4-C5-C6-C7 -42°; C9-C10-O11-C12 1°	0.65

**C=C(C)/C=C/c1cccc(S)c1**

conformer	shape	relative energy (kcal/mol)
1	C1-C2-C4-C5 -179°; C4-C5-C6-C7 5°; C9-C10-S11-H23 4°	0.00
2	C1-C2-C4-C5 -180°; C4-C5-C6-C7 -171°; C9-C10-S11-H23 -2°	0.01
3	C1-C2-C4-C5 -179°; C4-C5-C6-C7 -173°; C9-C10-S11-H23 178°	0.01
4	C1-C2-C4-C5 34°; C4-C5-C6-C7 -165°; C9-C10-S11-H23 -3°	3.11
5	C1-C2-C4-C5 34°; C4-C5-C6-C7 -164°; C9-C10-S11-H23 180°	3.13